Bond strengths (computed, isolated molecules, 298.15 K, from a machine-learned potential, ±2 kJ/mol):

NCc1cccnc1O[N+](=O)[O-]:

bond	radicals formed	bond dissociation enthalpy (kJ/mol)
N-O	NCc1cccnc1[O] + O=[N+][O-]	81
C-N	amino radical, [NH2] + [CH2]c1cccnc1O[N+](=O)[O-]	310
C-H	N[CH]c1cccnc1O[N+](=O)[O-] + hydrogen atom, [H]	329
C-O	NCc1[c]nccc1 + [O][N+](=O)[O-]	385
C-C	[CH2]N + O=[N+]([O-])Oc1[c]cccn1	413
N-H	[NH]Cc1cccnc1O[N+](=O)[O-] + hydrogen atom, [H]	418
C-H	NCc1cc[c]nc1O[N+](=O)[O-] + hydrogen atom, [H]	455
C-H	NCc1[c]ccnc1O[N+](=O)[O-] + hydrogen atom, [H]	472
C-H	NCc1c[c]cnc1O[N+](=O)[O-] + hydrogen atom, [H]	477

CCc1cc(NC(C)=O)on1:

bond	radicals formed	bond dissociation enthalpy (kJ/mol)
C-N	CCc1cc([NH])on1 + acetyl radical, C[C]=O	329
C-C	methyl radical, [CH3] + [CH2]c1cc(NC(C)=O)on1	340
C-C	CCc1cc(N[C]=O)on1 + methyl radical, [CH3]	377
C-H	C[CH]c1cc(NC(C)=O)on1 + hydrogen atom, [H]	377
N-H	CCc1cc([N]C(C)=O)on1 + hydrogen atom, [H]	393
C-H	[CH2]C(=O)Nc1cc(CC)no1 + hydrogen atom, [H]	424
C-H	[CH2]Cc1cc(NC(C)=O)on1 + hydrogen atom, [H]	427
C-C	ethyl radical, [CH2]C + CC(=O)Nc1c[c]no1	454
C-N	CCc1c[c]on1 + CC([NH])=O	491
C-H	CCc1[c]c(NC(C)=O)on1 + hydrogen atom, [H]	512

N#CCNC(=O)NCBr:

bond	radicals formed	bond dissociation enthalpy (kJ/mol)
C-Br	[CH2]NC(=O)NCC#N + bromine atom, [Br]	274
C-N	[CH2]C#N + [NH]C(=O)NCBr	340
C-H	N#C[CH]NC(=O)NCBr + hydrogen atom, [H]	356
C-N	N#CCNC([NH])=O + [CH2]Br	387
C-N	N#CCN[C]=O + [NH]CBr	402
C-N	N#CC[NH] + O=[C]NCBr	403
C-H	N#CCNC(=O)N[CH]Br + hydrogen atom, [H]	405
N-H	N#CCNC(=O)[N]CBr + hydrogen atom, [H]	438
N-H	N#CC[N]C(=O)NCBr + hydrogen atom, [H]	442
C-C	[C]#N + [CH2]NC(=O)NCBr	464